Geometry (calculated, gas phase, Å, at the energy minimum):

21
C9H8N2O2
H -1.053 0.202 2.496
H 2.877 -1.338 2.830
C -1.968 0.988 -2.815
H 0.513 0.066 -3.257
H -2.896 1.316 -2.353
C 1.262 -0.779 3.579
H -2.275 0.888 -0.103
C 1.249 -0.375 -1.308
C -0.981 0.524 -1.781
N -0.331 -0.022 1.834
O 0.518 -0.569 4.499
C -1.307 0.540 -0.436
C -0.339 0.093 0.465
H -2.202 0.186 -3.514
C 0.887 -0.520 2.173
H 2.217 -0.721 -1.641
N 1.676 -0.740 1.151
C 0.292 0.066 -2.198
C 0.926 -0.361 0.052
H -1.564 1.819 -3.392
O 2.496 -1.264 3.720
SMILES: Cc1ccc2nc(C(=O)O)[nH]c2c1